## Bonds broken and formed (calculated, gas phase, 298.15 K, bond dissociation enthalpies in kcal/mol, ±0.5 kcal/mol)

CCc1cnc(F)nc1 + Br -> Fc1ncc(Br)cn1 + CC; broken C-C in CCc1cnc(F)nc1 105.9, Br-H in Br 87.2; formed C-Br in Fc1ncc(Br)cn1 82.6, C-H in CC 101.0; ΔH 193.1 - 183.6 = 9.5 kcal/mol

CC(=O)NC=CCCN + Cl -> CC(=O)Cl + NC=CCCN; broken C-N in CC(=O)NC=CCCN 84.0, Cl-H in Cl 103.0; formed C-Cl in CC(=O)Cl 84.2, N-H in NC=CCCN 88.5; ΔH 187.0 - 172.7 = 14.3 kcal/mol